## Computed electron affinities of radicals (isolated molecules, 298.15 K, machine-learned potential, ±2 kJ/mol)

radical	anion	electron affinity (kJ/mol)
NS(=O)(=O)C1(O)OC[C](C(=O)O)CCC1CCl	NS(=O)(=O)C1(O)OC[C-](C(=O)O)CCC1CCl	228.9
COc1ccc(C(=O)C=CC[O])cc1	COc1ccc(C(=O)C=CC[O-])cc1	232.1
NC(=O)[CH]C(=O)NCBr	NC(=O)[CH-]C(=O)NCBr	291.8
O=S(=O)(CC(F)(F)F)NC[S]	O=S(=O)(CC(F)(F)F)NC[S-]	301.4
O=S(=O)([CH]C(F)(F)F)NCS	O=S(=O)([CH-]C(F)(F)F)NCS	315.4
O=S(=O)(CC(F)(F)F)[N]CS	O=S(=O)(CC(F)(F)F)[N-]CS	350.8
[NH]C(=O)CC(=O)NCBr	[NH-]C(=O)CC(=O)NCBr	363.4
NC(=O)CC(=O)[N]CBr	NC(=O)CC(=O)[N-]CBr	374.5
NS(=O)(=O)C1(O)OCC(C([O])=O)CCC1CCl	NS(=O)(=O)C1(O)OCC(C(=O)[O-])CCC1CCl	381.8
[NH]S(=O)(=O)C1(O)OCC(C(=O)O)CCC1CCl	[NH-]S(=O)(=O)C1(O)OCC(C(=O)O)CCC1CCl	392.2